**Calculated bonds broken and formed (gas phase, 298.15 K, bond dissociation enthalpies in kJ/mol, from a machine-learned potential, ±2 kJ/mol)**

O=C(O)C1OCOO1 + chloromethane, CCl -> COC(=O)C1OCOO1 + hydrogen chloride, Cl: ΔH 8 kJ/mol
  broken: O-H in O=C(O)C1OCOO1 463, C-Cl in chloromethane, CCl 350
  formed: O-C in COC(=O)C1OCOO1 374, H-Cl in hydrogen chloride, Cl 431

O=CC1OCOO1 + methane, C -> CC(=O)C1OCOO1 + hydrogen, [H][H]: ΔH 20 kJ/mol
  broken: C-H in O=CC1OCOO1 380, C-H in methane, C 438
  formed: C-C in CC(=O)C1OCOO1 363, H-H in hydrogen, [H][H] 435